Calculated bond strengths of N#CC(=CC=O)C1CC1 (isolated molecules, 298.15 K, ±0.02 eV)

bond	radicals formed	bond dissociation enthalpy (eV)
C-C	[C]#N + O=CC=[C]C1CC1	5.447
C-H	N#CC(=[C]C=O)C1CC1 + hydrogen atom, [H]	4.857
C-H	N#CC(=CC=O)C1[CH]C1 + hydrogen atom, [H]	4.725
C-C	N#C[C]=CC=O + [CH]1CC1	4.649
C-C	[CH]=C(C#N)C1CC1 + formyl radical, [CH]=O	4.172
C-H	N#CC(=CC=O)[C]1CC1 + hydrogen atom, [H]	4.025
C-H	N#CC(=C[C]=O)C1CC1 + hydrogen atom, [H]	3.586